# Bond lengths and angles, computed (gas phase, atoms numbered as in the SMILES, hydrogens last)

## C#C[C@@H]1C[C@@H](C(C)(C)C)[C@H]1SC

bond: length (Å)
C1#C2: 1.207
C2-C3: 1.452
C3-C4: 1.548
C4-C5: 1.552
C5-C6: 1.537
C6-C7: 1.531
C6-C8: 1.529
C6-C9: 1.529
C5-C10: 1.562
C10-S11: 1.798
S11-C12: 1.803
C10-C3: 1.552

angle: value (degrees)
C1-C2-C3: 178.0
C2-C3-C4: 118.3
C2-C3-C10: 117.9
C4-C3-C10: 87.6
C3-C4-C5: 90.0
C4-C5-C6: 115.6
C4-C5-C10: 87.1
C6-C5-C10: 121.7
C5-C6-C7: 107.2
C5-C6-C8: 113.5
C5-C6-C9: 109.8
C7-C6-C8: 108.8
C7-C6-C9: 107.9
C8-C6-C9: 109.6

## C#C[C@@H]1C[C@H](C(C)(C)C)[C@H]1SC

bond: length (Å)
C1#C2: 1.207
C2-C3: 1.451
C3-C4: 1.550
C4-C5: 1.546
C5-C6: 1.528
C6-C7: 1.527
C6-C8: 1.528
C6-C9: 1.528
C5-C10: 1.546
C10-S11: 1.791
S11-C12: 1.803
C10-C3: 1.554

angle: value (degrees)
C1-C2-C3: 178.1
C2-C3-C4: 118.7
C2-C3-C10: 118.2
C4-C3-C10: 87.6
C3-C4-C5: 88.5
C4-C5-C6: 120.8
C4-C5-C10: 88.0
C6-C5-C10: 121.5
C5-C6-C7: 112.3
C5-C6-C8: 109.1
C5-C6-C9: 107.8
C7-C6-C8: 109.0
C7-C6-C9: 109.1
C8-C6-C9: 109.5

## O=[N+]([O-])c1ccc([C@@H]2N[C@@H]2[SiH3])cc1

bond: length (Å)
O1=N2: 1.223
N2-O3: 1.222
N2-C4: 1.468
C4:C5: 1.385
C5:C6: 1.389
C6:C7: 1.393
C7-C8: 1.488
C8-N9: 1.457
N9-C10: 1.488
C10-Si11: 1.866
C7:C12: 1.396
C12:C13: 1.387
C13:C4: 1.387
C10-C8: 1.498

angle: value (degrees)
O1-N2-O3: 124.7
O1-N2-C4: 117.6
O3-N2-C4: 117.7
N2-C4-C5: 118.9
N2-C4-C13: 118.8
C5-C4-C13: 122.3
C4-C5-C6: 118.6
C5-C6-C7: 120.4
C6-C7-C8: 121.3
C6-C7-C12: 119.5
C8-C7-C12: 119.2
C7-C8-N9: 117.6
C7-C8-C10: 122.7
N9-C8-C10: 60.4